Heats of reaction, computed (isolated molecules, 298.15 K, machine-learned potential, ±3 kJ/mol)

reaction: reaction enthalpy (kJ/mol), ΔG (kJ/mol)
CCc1cccc(NCC(C)O)c1 = C=CCNc1cccc(CC)c1 + O (water): 60, 12
CCc1cccc(NCCCO)c1 = C=CCNc1cccc(CC)c1 + O (water): 42, -6
C=C (ethylene) + CCNc1cccc(CC)c1 = C=CCNc1cccc(CC)c1 + C (methane): -19, -14
CCc1cccc(NCC(C)Br)c1 = C=CCNc1cccc(CC)c1 + Br (hydrogen bromide): 87, 40